Reaction enthalpies from bond strengths, calculated (isolated molecules, 298.15 K, bond dissociation enthalpies in kJ/mol, ±2 kJ/mol)

CSCC=CC(C)(C)C + S → CC(C)(C)C=CCS + CS; broken C-S in CSCC=CC(C)(C)C 252, S-H in S 380; formed C-S in CC(C)(C)C=CCS 256, S-H in CS 360; ΔH 632 - 616 = 16 kJ/mol

COCC(=O)C1CCO1 + O → COCO + O=CC1CCO1; broken C-C in COCC(=O)C1CCO1 331, O-H in O 496; formed C-O in COCO 409, C-H in O=CC1CCO1 375; ΔH 827 - 784 = 43 kJ/mol